Conformers (calculated, gas phase, atoms numbered as in the SMILES, hydrogens last, ±0.004 eV):

**C=C[C@@H](CC(=O)O)OC/C=C\C(C)=O**

| conformer | shape | ΔE (eV) |
| --- | --- | --- |
| 1 | C1-C2-C3-C4 -110°; C2-C3-C4-C5 -169°; C3-C4-C5-O6 28°; C4-C5-O7-H21 -178°; C2-C3-O8-C9 82° | 0.000 |
| 2 | C1-C2-C3-C4 118°; C2-C3-C4-C5 -60°; C3-C4-C5-O6 122°; C4-C5-O7-H21 179°; C2-C3-O8-C9 70° | 0.051 |
| 3 | C1-C2-C3-C4 111°; C2-C3-C4-C5 -73°; C3-C4-C5-O6 -29°; C4-C5-O7-H21 177°; C2-C3-O8-C9 65° | 0.069 |
| 4 | C1-C2-C3-C4 125°; C2-C3-C4-C5 -176°; C3-C4-C5-O6 132°; C4-C5-O7-H21 6°; C2-C3-O8-C9 81°; hydrogen bond O7-H···O8 1.80 Å | 0.094 |
| 5 | C1-C2-C3-C4 122°; C2-C3-C4-C5 -173°; C3-C4-C5-O6 41°; C4-C5-O7-H21 -178°; C2-C3-O8-C9 66° | 0.105 |

**C=C[C@@H](CC(=O)O)OC/C=C/C(N)=O**

| conformer | shape | ΔE (eV) |
| --- | --- | --- |
| 1 | C1-C2-C3-C4 117°; C2-C3-C4-C5 -60°; C3-C4-C5-O6 125°; C4-C5-O7-H21 -180°; C2-C3-O8-C9 71° | 0.000 |
| 2 | C1-C2-C3-C4 120°; C2-C3-C4-C5 67°; C3-C4-C5-O6 -68°; C4-C5-O7-H21 -180°; C2-C3-O8-C9 66° | 0.018 |
| 3 | C1-C2-C3-C4 121°; C2-C3-C4-C5 -172°; C3-C4-C5-O6 28°; C4-C5-O7-H21 -178°; C2-C3-O8-C9 80° | 0.040 |
| 4 | C1-C2-C3-C4 -104°; C2-C3-C4-C5 -67°; C3-C4-C5-O6 -11°; C4-C5-O7-H21 178°; C2-C3-O8-C9 79° | 0.056 |
| 5 | C1-C2-C3-C4 121°; C2-C3-C4-C5 177°; C3-C4-C5-O6 -133°; C4-C5-O7-H21 179°; C2-C3-O8-C9 74° | 0.069 |

**C=C[C@@H](CC(=O)O)OC/C=C\C(N)=O**

| conformer | shape | ΔE (eV) |
| --- | --- | --- |
| 1 | C1-C2-C3-C4 131°; C2-C3-C4-C5 -176°; C3-C4-C5-O6 36°; C4-C5-O7-H21 -178°; C2-C3-O8-C9 82° | 0.000 |
| 2 | C1-C2-C3-C4 111°; C2-C3-C4-C5 -71°; C3-C4-C5-O6 -31°; C4-C5-O7-H21 177°; C2-C3-O8-C9 68° | 0.016 |
| 3 | C1-C2-C3-C4 125°; C2-C3-C4-C5 -172°; C3-C4-C5-O6 30°; C4-C5-O7-H21 -178°; C2-C3-O8-C9 77°; hydrogen bond N13-H···O8 2.08 Å | 0.032 |
| 4 | C1-C2-C3-C4 121°; C2-C3-C4-C5 177°; C3-C4-C5-O6 -131°; C4-C5-O7-H21 179°; C2-C3-O8-C9 70°; hydrogen bond N13-H···O8 2.09 Å | 0.061 |
| 5 | C1-C2-C3-C4 125°; C2-C3-C4-C5 -71°; C3-C4-C5-O6 -33°; C4-C5-O7-H21 178°; C2-C3-O8-C9 79° | 0.066 |

**C=C[C@@H](CC(=O)O)OC/C=C/CC(=O)O**

| conformer | shape | ΔE (eV) |
| --- | --- | --- |
| 1 | C1-C2-C3-C4 117°; C2-C3-C4-C5 81°; C3-C4-C5-O6 -68°; C4-C5-O7-H22 -167°; C2-C3-O8-C9 167°; hydrogen bond O7-H···O14 1.91 Å | 0.000 |
| 2 | C1-C2-C3-C4 121°; C2-C3-C4-C5 -172°; C3-C4-C5-O6 32°; C4-C5-O7-H22 -178°; C2-C3-O8-C9 78° | 0.031 |
| 3 | C1-C2-C3-C4 -113°; C2-C3-C4-C5 -170°; C3-C4-C5-O6 28°; C4-C5-O7-H22 -178°; C2-C3-O8-C9 88° | 0.040 |
| 4 | C1-C2-C3-C4 120°; C2-C3-C4-C5 -174°; C3-C4-C5-O6 41°; C4-C5-O7-H22 -178°; C2-C3-O8-C9 76° | 0.092 |
| 5 | C1-C2-C3-C4 121°; C2-C3-C4-C5 60°; C3-C4-C5-O6 -134°; C4-C5-O7-H22 -6°; C2-C3-O8-C9 61°; hydrogen bond O7-H···O8 1.80 Å | 0.094 |

**C=C[C@@H](CC(=O)O)OC/C=C\CC(=O)O**

| conformer | shape | ΔE (eV) |
| --- | --- | --- |
| 1 | C1-C2-C3-C4 115°; C2-C3-C4-C5 56°; C3-C4-C5-O6 -136°; C4-C5-O7-H22 -5°; C2-C3-O8-C9 61°; hydrogen bond O7-H···O8 1.81 Å | 0.000 |
| 2 | C1-C2-C3-C4 -113°; C2-C3-C4-C5 -172°; C3-C4-C5-O6 19°; C4-C5-O7-H22 -178°; C2-C3-O8-C9 91° | 0.041 |
| 3 | C1-C2-C3-C4 10°; C2-C3-C4-C5 174°; C3-C4-C5-O6 -131°; C4-C5-O7-H22 -173°; C2-C3-O8-C9 82° | 0.048 |
| 4 | C1-C2-C3-C4 120°; C2-C3-C4-C5 -174°; C3-C4-C5-O6 137°; C4-C5-O7-H22 4°; C2-C3-O8-C9 69°; hydrogen bond O7-H···O8 1.77 Å | 0.052 |
| 5 | C1-C2-C3-C4 -110°; C2-C3-C4-C5 -65°; C3-C4-C5-O6 -14°; C4-C5-O7-H22 178°; C2-C3-O8-C9 170° | 0.112 |

**C=C[C@@H](CC(=O)O)OC/C=C\COC**

| conformer | shape | ΔE (eV) |
| --- | --- | --- |
| 1 | C1-C2-C3-C4 -151°; C2-C3-C4-C5 175°; C3-C4-C5-O6 71°; C4-C5-O7-H21 159°; C2-C3-O8-C9 -63°; hydrogen bond O7-H···O13 1.80 Å | 0.000 |
| 2 | C1-C2-C3-C4 3°; C2-C3-C4-C5 -173°; C3-C4-C5-O6 30°; C4-C5-O7-H21 -178°; C2-C3-O8-C9 119° | 0.019 |
| 3 | C1-C2-C3-C4 108°; C2-C3-C4-C5 -72°; C3-C4-C5-O6 -28°; C4-C5-O7-H21 177°; C2-C3-O8-C9 66° | 0.076 |
| 4 | C1-C2-C3-C4 117°; C2-C3-C4-C5 -60°; C3-C4-C5-O6 124°; C4-C5-O7-H21 -180°; C2-C3-O8-C9 72° | 0.078 |
| 5 | C1-C2-C3-C4 8°; C2-C3-C4-C5 62°; C3-C4-C5-O6 -138°; C4-C5-O7-H21 -6°; C2-C3-O8-C9 115°; hydrogen bond O7-H···O8 1.79 Å | 0.119 |